## Geometry (computed, isolated molecules, Å, at the energy minimum)

### C[Si](C)(C)c1cccc([Si](C)(C)C)c1, C12H22Si2

36
C[Si](C)(C)c1cccc([Si](C)(C)C)c1
C 0.059 -3.706 -1.784
H -2.478 -1.733 -1.132
H 1.122 -3.952 -1.781
H -1.799 3.908 1.570
H -2.264 1.630 3.634
C 2.011 0.626 1.134
H -0.469 3.786 0.414
H -2.560 -2.089 -2.855
C 0.508 -1.465 -3.804
H 0.217 3.483 3.919
Si -0.362 1.949 2.074
C 2.721 -0.252 0.320
H -2.224 -0.446 -2.314
H -2.334 0.467 2.312
C 0.628 0.776 1.000
C 0.780 2.804 3.278
H -1.089 0.117 -0.107
H 0.034 -2.044 -4.597
H 3.791 -0.357 0.440
H 0.372 -0.406 -4.028
C 0.667 -0.879 -0.821
C 2.054 -0.995 -0.645
H 2.546 1.197 1.882
C -1.202 3.211 0.980
H 1.539 3.392 2.759
Si -0.209 -1.889 -2.132
H -1.867 2.725 0.265
C -1.661 0.977 3.002
H 2.623 -1.675 -1.270
C -0.015 0.012 0.014
C -2.036 -1.499 -2.102
H -1.202 0.219 3.638
H -0.425 -4.325 -2.541
H 1.291 2.088 3.923
H -0.348 -3.981 -0.810
H 1.579 -1.674 -3.834

Rotational constants (GHz): 0.928, 0.284, 0.252

### C1CC[C@H]2[C@H](C1)CCN[C@H]1CCCC[C@@H]21, C14H25N

40
C1CC[C@H]2[C@H](C1)CCN[C@H]1CCCC[C@@H]21
H -1.217 1.879 -3.744
H -0.188 -1.414 -1.397
C 1.154 0.965 2.818
H -0.272 -1.279 3.055
H -1.527 0.991 -0.136
H -1.034 -0.589 -3.732
C -2.193 -0.907 -1.952
H 1.064 2.052 2.737
H 3.907 0.377 0.785
H 2.955 1.851 0.825
C -0.309 -2.112 1.204
C 1.873 0.162 0.072
C -1.869 -0.113 -3.209
H -2.342 1.818 -2.397
C 2.915 0.773 1.011
H -3.079 -0.475 -1.473
C -1.482 1.314 -2.849
H 2.121 0.411 -0.960
H 0.608 1.792 0.494
H 1.897 -0.926 0.156
C -0.640 0.522 -0.589
C 0.490 0.701 0.439
C -1.464 -1.728 0.287
H -2.448 -1.937 -2.210
H 2.669 -0.540 2.691
H -2.719 -0.123 -3.893
C -0.322 1.311 -1.863
H 0.551 0.872 -2.355
N 0.171 -1.125 2.161
H 3.288 1.049 3.119
H 0.919 0.700 3.852
C -1.049 -0.913 -0.934
C 2.576 0.525 2.478
H -0.050 2.335 -1.594
H -1.926 -2.653 -0.070
H -2.236 -1.190 0.848
C 0.134 0.312 1.878
H -0.860 0.736 2.085
H -0.592 -2.987 1.790
H 0.523 -2.435 0.569

Rotational constants (GHz): 1.080, 0.434, 0.353

### C1CC[C@H]2[C@@H](C1)CCN[C@H]1CCCC[C@@H]21, C14H25N

40
C1CC[C@H]2[C@@H](C1)CCN[C@H]1CCCC[C@@H]21
H -0.298 -1.382 1.511
H -3.046 0.148 -1.467
H 1.151 -2.525 -0.363
H 3.387 -0.520 0.139
H 0.715 1.622 3.014
H 2.571 -0.773 -1.388
N 0.400 1.405 2.080
H 1.984 1.301 -0.006
H -1.407 2.317 2.395
H -1.768 -0.080 0.625
H -2.493 2.571 -1.340
C -0.366 -0.743 -1.507
H -0.321 2.443 -0.155
H -2.647 1.417 0.672
C -0.819 1.523 -0.471
H -0.889 -1.317 -0.738
C 1.699 -2.177 1.672
C 1.435 0.357 0.075
H -3.029 0.855 -3.070
H 0.749 1.005 -1.796
C -1.638 0.998 0.714
H -1.445 0.609 2.814
H 0.440 -1.127 3.085
C -1.736 1.849 -1.654
H 0.415 -1.394 -1.899
H 2.835 -2.857 -0.030
H 1.369 -3.172 1.975
H 2.134 0.346 2.044
C 1.143 0.248 1.584
H -0.757 0.015 -3.474
C -1.331 -0.410 -2.644
C 2.417 -0.764 -0.306
H -1.796 -1.324 -3.018
H 2.606 -1.955 2.244
C -2.394 0.597 -2.221
H -1.147 2.327 -2.443
C 0.268 0.529 -0.931
C -1.054 1.332 2.085
C 2.021 -2.161 0.182
C 0.640 -1.132 2.011

Rotational constants (GHz): 0.899, 0.536, 0.406

### O=C(O[C@H]1CCCCN1)N1CC[C@H]2CCCCC[C@H]2C1, C16H28N2O2

48
O=C(O[C@H]1CCCCN1)N1CC[C@H]2CCCCC[C@H]2C1
N 2.717 3.633 -0.446
C -0.360 -2.522 -0.605
C -3.415 -1.368 0.352
H -1.483 -0.018 -2.712
C 2.825 3.176 1.943
H -2.795 -2.314 2.177
H 3.402 2.677 2.722
H 1.770 -1.550 -2.190
C 0.915 -1.765 -0.222
H -4.031 -1.624 -0.515
H -1.469 -0.488 0.684
C -3.222 -2.612 1.215
H -0.471 -1.409 -3.134
H -2.176 -2.195 -1.689
C -0.847 -3.328 0.607
H 1.432 1.554 1.730
C 0.300 1.282 -1.555
C -2.329 -3.708 0.631
H 2.803 4.244 2.174
C 0.632 3.292 0.747
H 0.512 4.359 0.947
H -0.095 -3.229 -1.400
H -0.635 -2.757 1.516
O 1.414 1.743 -0.950
C 3.506 2.981 0.599
H 0.871 3.690 -1.366
C 1.401 2.635 1.888
H 4.495 3.437 0.600
H 0.884 2.807 2.833
H 3.186 3.589 -1.339
H 2.296 -0.311 -1.049
C -1.415 -1.578 -1.203
O -0.662 1.979 -1.814
H -0.234 -4.229 0.674
H -2.672 -3.991 -0.368
H -2.444 -4.597 1.254
H -0.361 2.862 0.627
C -0.781 -0.747 -2.319
H -2.385 0.251 -0.605
H 0.705 -1.112 0.630
C 1.381 3.160 -0.566
N 0.398 -0.039 -1.857
H 1.679 -2.476 0.103
C 1.449 -0.911 -1.362
H -3.987 -0.638 0.929
C -2.132 -0.712 -0.157
H -4.206 -3.032 1.433
H 3.631 1.908 0.408

Rotational constants (GHz): 0.631, 0.187, 0.182

### O=C(O[C@H]1CCCCN1)N1CC[C@H]2CCCCC[C@@H]2C1, C16H28N2O2

48
O=C(O[C@H]1CCCCN1)N1CC[C@H]2CCCCC[C@@H]2C1
H -2.379 2.392 -2.479
C -0.838 0.426 -1.192
H 2.536 -2.185 -0.772
C -1.562 2.614 -3.165
C -0.167 -1.616 1.302
H -0.753 -1.909 4.671
H 0.573 2.545 -3.171
H 1.270 -4.338 2.504
C -0.238 2.346 -2.466
H 0.811 4.775 -2.355
H 0.396 -0.969 3.762
H 0.129 5.183 -0.789
C -0.057 -1.961 3.833
H 1.703 -2.547 4.898
H 3.095 -2.813 1.410
C -1.165 -1.547 0.147
C 1.823 -3.526 2.985
H 0.554 -3.843 4.678
H -1.001 -3.289 2.395
H 0.106 -0.581 1.544
H -1.284 6.035 -2.692
C 0.622 -1.545 -1.512
C 1.019 -2.994 4.173
H 2.396 -1.523 2.362
C -0.034 4.588 -1.686
H 0.801 -3.352 0.531
O -1.686 1.049 -0.578
O -0.054 0.959 -2.152
H 0.342 -2.549 -1.841
C -1.597 4.085 -3.581
N -0.582 -0.897 -1.015
N 0.001 3.176 -1.306
C -1.333 4.990 -2.381
H -2.557 4.322 -4.040
H 0.995 -0.998 -2.369
C -0.833 -2.216 2.539
H -2.158 4.900 -1.669
C 1.101 -2.339 0.835
C 1.663 -1.640 -0.404
H -1.464 -2.559 -0.145
H -0.830 4.265 -4.341
H -1.657 1.962 -4.035
H 2.737 -3.979 3.371
H 1.994 -0.632 -0.140
H -1.823 -1.762 2.631
C 2.176 -2.496 1.910
H -0.738 2.985 -0.638
H -2.053 -0.991 0.434

Rotational constants (GHz): 0.838, 0.144, 0.140

### O=C(O[C@H]1CCCCN1)N1CC[C@@H]2CCCCC[C@H]2C1, C16H28N2O2

48
O=C(O[C@H]1CCCCN1)N1CC[C@@H]2CCCCC[C@H]2C1
N 0.449 0.198 0.197
H 0.775 2.164 0.715
H -0.009 -1.716 -0.463
C -3.570 3.375 -1.576
C -0.603 2.114 -0.954
C -2.874 2.989 -2.879
H 0.835 -3.013 2.689
H -2.855 2.922 0.432
H -1.327 -0.891 0.374
C 2.535 -4.262 0.903
H 1.687 -3.477 4.153
H 3.750 -2.378 3.344
C 1.595 -0.155 0.841
H 3.724 -2.997 -0.198
O 1.846 -1.475 0.732
H -3.017 0.857 -3.124
H -4.154 4.278 -1.758
H 2.962 -5.130 0.403
C -0.046 1.553 0.353
C -0.503 -0.759 -0.339
H -1.481 1.521 -3.634
C -1.651 1.152 -1.525
H -4.294 2.597 -1.321
C -2.250 1.590 -2.859
H -0.244 -0.223 -2.396
N 3.486 -3.158 0.770
H -0.575 3.957 0.152
H -3.599 3.035 -3.693
H 1.575 -4.035 0.422
H -2.116 3.734 -3.119
H 0.228 2.167 -1.666
H -2.465 1.084 -0.793
C 1.814 -3.295 3.085
C 2.300 -4.553 2.375
H 1.573 -5.360 2.477
H 2.428 -1.215 3.283
H -2.825 4.614 0.036
C -2.624 3.623 -0.372
H 3.827 -1.176 1.232
C 3.075 -1.943 1.387
H -0.904 4.184 -1.538
C 2.796 -2.150 2.864
O 2.323 0.623 1.427
H -0.840 1.568 1.114
H 3.238 -4.890 2.823
H -1.811 -0.940 -2.027
C -1.052 -0.246 -1.659
C -1.131 3.538 -0.691

Rotational constants (GHz): 0.935, 0.140, 0.132